Enthalpies of isomers of C8H11NO3, computed (isolated molecules, 298.15 K, ±0.2 kcal/mol):

isomer: enthalpy above the lowest of these (kcal/mol)
C=C[C@@H](C=O)OC/C=C\C(N)=O: 1.0
C=C[C@@H](C=O)OC/C=C/C(N)=O: 0.0